**Reaction energies, calculated (gas phase, 298.15 K, from a machine-learned potential, ±0.9 kcal/mol)**

reaction: type, heat of reaction (kcal/mol), Gibbs energy of reaction (kcal/mol)
CC(=O)Nc1cc(Br)cc(C(C)(C)C)c1 + C (methane) -> CC (ethane) + CC(=O)Nc1cc(Br)cc(C(C)C)c1: exchange of groups with methane, 3.9, 2.2
CC(=O)Nc1cc(Br)cc(C(C)(C)C)c1 + ClCl (chlorine) -> CC(=O)Nc1cc(Br)cc(C(C)(C)CCl)c1 + Cl (hydrogen chloride): chlorination of a saturated carbon, -28.6, -27.7
CC(=O)Nc1cc(Br)cc(C(C)(C)C)c1 + ClCl (chlorine) -> CC(C)(C)c1cc(Br)cc(NC(=O)CCl)c1 + Cl (hydrogen chloride): chlorination of a saturated carbon, -26.9, -25.5
CC(=O)Nc1cc(Br)cc(C(C)(C)C)c1 + Cl (hydrogen chloride) -> CC(=O)Nc1cc(Cl)cc(C(C)(C)C)c1 + Br (hydrogen bromide): exchange of bromine for chlorine, 1.3, 1.3